## Molecules heated until they break, 1.5 ps at each temperature, computed

| SMILES | first breaks at (K) | bonds broken | pieces |
| --- | --- | --- | --- |
| O=COC(=O)C(=O)S(=O)(=O)P | 2500 | C–C, C–H, C–O, C–S and P–S | CO2, SO2 (sulfur dioxide), H2P, 2 CO (carbon monoxide) and H |
| Cc1c(P[SiH2]c2ccc([N+](=O)[O-])cc2)sc(NC(=O)O)c1OC(=O)C1CC1 | none up to 4000 | none | C16H17N2O6PSSi |
| CC(C)(C#C[N+](=O)[O-])C(SSC#N)SSC#C[N+](=O)[O-] | 2500 | C–C and S–S | C5H6NO2, C2HNS3 and C2NO2S |
| CC(C)(CC(=O)NC12CC(C(F)(F)S)(C1)C2)S[SiH3] | 4000 | 3 C–C and 2 C–H | C8H8F2NOS, C3H9SSi and H2 (hydrogen) |